Computed electron affinities of radicals (isolated molecules, 298.15 K, ±0.6 kcal/mol):

radical,anion,electron affinity (kcal/mol)
[C]#CC1CN(c2ccccc2)CCO1,[C-]#CC1CN(c2ccccc2)CCO1,75.4